# Calculated effects of one substituent (isolated molecules, 298.15 K, from a machine-learned potential, ±2 kJ/mol)

## Bond dissociation enthalpy

| substituent | molecule | product | bond dissociation enthalpy (kJ/mol) |
| --- | --- | --- | --- |
| carbamoyl | Cc1ccc(C(N)=O)o1 | Cc1[c]cc(C(N)=O)o1 + [H] | 502.4 |
| methoxycarbonyl | COC(=O)c1ccc(C)o1 | COC(=O)c1c[c]c(C)o1 + [H] | 502.4 |
| methyl | Cc1ccc(C)o1 | Cc1[c]cc(C)o1 + [H] | 500.5 |
| methylsulfonyl | Cc1ccc(S(C)(=O)=O)o1 | Cc1[c]cc(S(C)(=O)=O)o1 + [H] | 503.1 |
| acetamido | CC(=O)Nc1ccc(C)o1 | CC(=O)Nc1c[c]c(C)o1 + [H] | 500.6 |

| substituent | molecule | product | bond dissociation enthalpy (kJ/mol) |
| --- | --- | --- | --- |
| benzyl | CC(CBr)CCc1ccccc1 | C[CH]CBr + [CH2]Cc1ccccc1 | 357.9 |
| bromo | CC(CBr)CBr | C[CH]CBr + [CH2]Br | 358.8 |
| vinyl | C=CCC(C)CBr | [CH2]C=C + C[CH]CBr | 297.2 |
| carbamoyl | CC(CBr)CC(N)=O | C[CH]CBr + [CH2]C(N)=O | 348.3 |
| methoxycarbonyl | COC(=O)CC(C)CBr | [CH2]C(=O)OC + C[CH]CBr | 344.7 |

## Proton affinity

| substituent | molecule | product | proton affinity (kJ/mol) |
| --- | --- | --- | --- |
| methylthio | CSCOC(=O)OCOc1ccccc1 | CSC[OH+]C(=O)OCOc1ccccc1 | 767.5 |
| H | COC(=O)OCOc1ccccc1 | C[OH+]C(=O)OCOc1ccccc1 | 742.0 |
| tert-butyl | CC(C)(C)COC(=O)OCOc1ccccc1 | CC(C)(C)C[OH+]C(=O)OCOc1ccccc1 | 774.2 |
| hydroxymethyl | O=C(OCCO)OCOc1ccccc1 | O=C(OCOc1ccccc1)[OH+]CCO | 785.7 |
| isopropyl | CC(C)COC(=O)OCOc1ccccc1 | CC(C)C[OH+]C(=O)OCOc1ccccc1 | 766.6 |